Vibrations (calculated, gas phase, harmonic)

N#C[C@@H](Cc1ccc(N)cc1)B(O)O, C9H11BN2O2:

Harmonic vibrations (cm^-1): 28, 42, 69, 71, 121, 140, 164, 244, 278, 314, 354, 381, 404, 418, 421, 470, 504, 532, 566, 574, 626, 628, 652, 671, 726, 741, 814, 832, 850, 856, 884, 956, 974, 993, 1023, 1036, 1040, 1061, 1097, 1145, 1158, 1202, 1221, 1241, 1272, 1307, 1342, 1360, 1368, 1390, 1454, 1474, 1496, 1561, 1633, 1658, 1676, 2278, 3045, 3059, 3111, 3169, 3171, 3185, 3188, 3568, 3670, 3832, 3854
Zero-point energy: 123.9 kcal/mol
Entropy at 298.15 K (vibrations below 60 cm^-1 counted as 60): 483.6 J/(mol K)
Rotational constants (GHz): 1.086, 0.465, 0.406

N#C[C@@H](Cc1ccc(N)cc1)C(F)(F)F, C10H9F3N2:

Harmonic vibrations (cm^-1): 28, 47, 55, 66, 127, 156, 185, 190, 287, 305, 329, 342, 389, 403, 417, 453, 493, 524, 532, 574, 595, 619, 652, 706, 737, 788, 825, 830, 855, 858, 906, 954, 972, 1014, 1034, 1075, 1096, 1146, 1162, 1196, 1202, 1230, 1244, 1299, 1310, 1321, 1343, 1358, 1367, 1392, 1475, 1498, 1562, 1634, 1659, 1677, 2303, 3067, 3082, 3124, 3163, 3174, 3183, 3190, 3570, 3673
Zero-point energy: 111.5 kcal/mol
Entropy at 298.15 K (vibrations below 60 cm^-1 counted as 60): 490.8 J/(mol K)
Rotational constants (GHz): 1.443, 0.284, 0.260

N#C[C@@H](Cc1ccc(N)cc1)[C@@H]1CO1, C11H12N2O:

Harmonic vibrations (cm^-1): 36, 41, 61, 89, 138, 163, 188, 229, 281, 311, 353, 377, 404, 417, 431, 494, 552, 562, 626, 648, 654, 727, 754, 794, 832, 838, 857, 865, 921, 956, 966, 970, 977, 1034, 1053, 1089, 1106, 1114, 1144, 1175, 1180, 1198, 1201, 1240, 1288, 1301, 1308, 1329, 1351, 1363, 1383, 1435, 1474, 1495, 1536, 1561, 1633, 1658, 1676, 2293, 3050, 3059, 3111, 3121, 3149, 3162, 3168, 3180, 3184, 3220, 3568, 3671
Zero-point energy: 132.6 kcal/mol
Entropy at 298.15 K (vibrations below 60 cm^-1 counted as 60): 474.8 J/(mol K)
Rotational constants (GHz): 1.632, 0.356, 0.315